**Computed bonds broken and formed (gas phase, 298.15 K, bond dissociation enthalpies in kcal/mol, machine-learned potential, ±0.5 kcal/mol)**

CSCOC(=O)CC=O + chlorine (ClCl) → CSC(Cl)OC(=O)CC=O + hydrogen chloride (Cl); broken C-H in CSCOC(=O)CC=O 95.3, Cl-Cl in chlorine (ClCl) 57.8; formed C-Cl in CSC(Cl)OC(=O)CC=O 77.0, H-Cl in hydrogen chloride (Cl) 103.0; ΔH 153.1 - 180.0 = -26.9 kcal/mol